# Computed conformers (isolated molecules, atoms numbered as in the SMILES, hydrogens last, ±0.1 kcal/mol)

## O=CCC(=O)C(F)F

| conformer | shape | relative energy (kcal/mol) |
| --- | --- | --- |
| 1 | O1-C2-C3-C4 0°; C2-C3-C4-O5 -118°; C3-C4-C6-F7 26° | 0.00 |
| 2 | O1-C2-C3-C4 -132°; C2-C3-C4-O5 2°; C3-C4-C6-F7 -55° | 0.23 |
| 3 | O1-C2-C3-C4 -117°; C2-C3-C4-O5 126°; C3-C4-C6-F7 -39° | 1.31 |
| 4 | O1-C2-C3-C4 -127°; C2-C3-C4-O5 -2°; C3-C4-C6-F7 139° | 1.83 |
| 5 | O1-C2-C3-C4 6°; C2-C3-C4-O5 -112°; C3-C4-C6-F7 8° | 2.05 |

12
O=CCC(=O)C(F)F conformer 1, 0.00 kcal/mol
O 0.7165 1.8793 0.1718
C 1.4105 0.9387 -0.1260
C 0.9816 -0.4969 0.0389
C -0.4065 -0.6103 0.6220
O -0.6369 -1.1342 1.6797
C -1.5547 0.0090 -0.1858
F -1.2183 0.0282 -1.5035
F -2.6601 -0.7429 -0.0507
H 2.4221 1.0880 -0.5352
H 1.6839 -1.0102 0.6957
H 1.0232 -0.9767 -0.9416
H -1.7612 1.0280 0.1348

12
O=CCC(=O)C(F)F conformer 2, 0.23 kcal/mol
O -0.5154 -1.9812 2.2504
C 0.0002 -0.9807 1.8209
C -0.5124 -0.2587 0.6001
C 0.5903 0.0696 -0.3713
O 1.7470 -0.2366 -0.2173
C 0.1812 0.8509 -1.6203
F -0.8043 0.1837 -2.2638
F -0.3196 2.0506 -1.2369
H 0.8735 -0.5307 2.3165
H -1.2812 -0.8529 0.1068
H -0.9808 0.6816 0.9075
H 1.0215 1.0043 -2.2927

12
O=CCC(=O)C(F)F conformer 3, 1.31 kcal/mol
O 0.5107 -1.9522 1.8474
C 0.0943 -0.9195 1.3903
C -0.6866 -0.8659 0.0910
C -0.0028 -0.0800 -1.0029
O 0.2150 -0.5202 -2.1027
C 0.4345 1.3512 -0.6875
F -0.4997 1.9648 0.0792
F 1.5799 1.2956 0.0362
H 0.2489 0.0377 1.9103
H -1.6365 -0.3661 0.3007
H -0.8637 -1.8744 -0.2702
H 0.6060 1.9292 -1.5917

12
O=CCC(=O)C(F)F conformer 4, 1.83 kcal/mol
O -0.7632 -2.5483 -1.4514
C -0.0197 -1.9511 -0.7148
C -0.4484 -0.7317 0.0619
C 0.4795 0.4329 -0.1710
O 1.4622 0.3845 -0.8655
C 0.1041 1.7663 0.4922
F 1.2080 2.3456 0.9931
F -0.7634 1.5532 1.5124
H 1.0194 -2.2789 -0.5635
H -0.4468 -0.9576 1.1321
H -1.4709 -0.4603 -0.2022
H -0.3608 2.4454 -0.2232

## O=C(OCOC1(OCCCO)CC1)[C@]12CNC[C@H]1CCCN2

| conformer | shape | relative energy (kcal/mol) |
| --- | --- | --- |
| 1 | O1-C2-O3-C4 10°; C2-O3-C4-O5 165°; O3-C4-O5-C6 -82°; C4-O5-C6-O7 68°; O5-C6-O7-C8 65°; C2 on C14 axial; C15 on C14 equatorial; C17 on C18 axial | 0.00 |
| 2 | O1-C2-O3-C4 15°; C2-O3-C4-O5 137°; O3-C4-O5-C6 -65°; C4-O5-C6-O7 87°; O5-C6-O7-C8 59°; C2 on C14 axial; C15 on C14 equatorial; C17 on C18 axial; hydrogen bond N22-H···O7 2.19 Å | 0.64 |
| 3 | O1-C2-O3-C4 -5°; C2-O3-C4-O5 -90°; O3-C4-O5-C6 146°; C4-O5-C6-O7 -76°; O5-C6-O7-C8 -67°; hydrogen bond O11-H···O1 1.84 Å | 3.31 |
| 4 | O1-C2-O3-C4 0°; C2-O3-C4-O5 -175°; O3-C4-O5-C6 -92°; C4-O5-C6-O7 58°; O5-C6-O7-C8 67°; C2 on C14 axial; C15 on C14 equatorial; C17 on C18 axial | 3.69 |
| 5 | O1-C2-O3-C4 -6°; C2-O3-C4-O5 -112°; O3-C4-O5-C6 64°; C4-O5-C6-O7 -91°; O5-C6-O7-C8 -69° | 5.43 |